Proton affinities, computed (isolated molecules, 298.15 K, machine-learned potential, ±2 kJ/mol):

CNC1CCSC1OC:

ion formed	atom	proton affinity (kJ/mol)
C[NH2+]C1CCSC1OC	N	955
CNC1CC[SH+]C1OC	S	871

c1cnc2c(c1)SCS2:

ion formed	atom	proton affinity (kJ/mol)
c1c[nH+]c2c(c1)SCS2	N	928
c1cnc2c(c1)SC[SH+]2	S	805
c1cnc2c(c1)[SH+]CS2	S	797

CC(C)(S)CS(C)(=O)=O:

ion formed	atom	proton affinity (kJ/mol)
CC(C)(S)CS(C)(=O)=[OH+]	O	844
CC(C)([SH2+])CS(C)(=O)=O	S	835

C#CCCN=C:

ion formed	atom	proton affinity (kJ/mol)
C#CCC[NH+]=C	N	914

CS(=O)(=O)CON=O:

ion formed	atom	proton affinity (kJ/mol)
CS(=O)(=[OH+])CON=O	O	791